**Calculated addition of methanol to the carbonyl group with CO by substituent (isolated molecules, 298.15 K, ±4 kJ/mol)**

| substituent | molecule | product | reaction enthalpy (kJ/mol) |
| --- | --- | --- | --- |
| H | CN(C)C(=O)C=O | COC(O)C(=O)N(C)C | -71 |
| chloromethyl | CN(C)C(=O)C(=O)CCl | COC(O)(CCl)C(=O)N(C)C | -60 |
| ethyl | CCC(=O)C(=O)N(C)C | CCC(O)(OC)C(=O)N(C)C | -54 |
| benzyl | CN(C)C(=O)C(=O)Cc1ccccc1 | COC(O)(Cc1ccccc1)C(=O)N(C)C | -53 |
| 4-(trifluoromethyl)phenyl | CN(C)C(=O)C(=O)c1ccc(C(F)(F)F)cc1 | COC(O)(C(=O)N(C)C)c1ccc(C(F)(F)F)cc1 | -51 |
| 4-methoxyphenyl | COc1ccc(C(=O)C(=O)N(C)C)cc1 | COc1ccc(C(O)(OC)C(=O)N(C)C)cc1 | -41 |